Conformers, computed (gas phase, atoms numbered as in the SMILES, hydrogens last, ±0.1 kcal/mol):

C[C@H]1CCCC[C@H]2C[C@@H]2C1

conformer,shape,relative energy (kcal/mol)
1,differs in other angles,0.00
2,differs in other angles,2.05

C[C@H]1CCCC[C@@H]2C[C@H]2C1

conformer,shape,relative energy (kcal/mol)
1,differs in other angles,0.00
2,differs in other angles,5.85
3,differs in other angles,6.27
4,differs in other angles,6.91